Relaxed molecules: computed positions (Å); atoms in the order of the SMILES, hydrogens last

C1: at (-2.104, -0.533, 0.479)
C2: at (-1.110, 0.135, -0.461)
C3: at (0.299, -0.278, -0.146)
N4: at (0.937, 0.421, 0.982)
C5: at (1.449, 0.619, -0.379)
S6: at (2.970, -0.149, -0.891)
H7: at (-2.061, -1.619, 0.384)
H8: at (-3.123, -0.218, 0.266)
H9: at (-1.875, -0.275, 1.512)
H10: at (-1.336, -0.120, -1.498)
H11: at (-1.178, 1.219, -0.369)
H12: at (0.510, -1.339, -0.231)
H13: at (1.558, -0.215, 1.471)
H14: at (1.270, 1.603, -0.785)
H15: at (3.794, 0.749, -0.334)

SMILES: CC[C@@H]1N[C@H]1S


C1: at (2.994, 1.268, -0.880)
S2: at (1.319, 1.819, -0.807)
O3: at (1.175, 2.670, 0.338)
O4: at (0.951, 2.291, -2.110)
C5: at (0.366, 0.333, -0.502)
C6: at (-1.109, 0.707, -0.547)
C7: at (-1.955, -0.533, -0.341)
N8: at (-1.580, -1.180, 0.925)
N9: at (-2.486, -2.203, 1.334)
O10: at (-3.270, -2.590, 0.487)
O11: at (-2.416, -2.550, 2.485)
C12: at (-0.221, -1.423, 1.230)
O13: at (0.168, -2.413, 1.789)
C14: at (0.701, -0.286, 0.846)
H15: at (3.095, 0.524, -1.667)
H16: at (3.298, 0.880, 0.087)
H17: at (3.574, 2.155, -1.126)
H18: at (0.606, -0.345, -1.326)
H19: at (-1.319, 1.442, 0.233)
H20: at (-1.360, 1.151, -1.509)
H21: at (-1.839, -1.231, -1.171)
H22: at (-3.006, -0.268, -0.271)
H23: at (1.708, -0.694, 0.885)
H24: at (0.608, 0.481, 1.618)

SMILES: CS(=O)(=O)[C@@H]1CCN([N+](=O)[O-])C(=O)C1